Calculated conformers of NC(=O)CS(=O)(=O)NCCc1ccccc1 (gas phase, atoms numbered as in the SMILES, hydrogens last, ±0.1 kcal/mol)

conformer,shape,ΔE (kcal/mol)
1,H17-N1-C2-O3 172°; N1-C2-C4-S5 54°; C2-C4-S5-O6 -67°; C4-S5-N8-C9 58°; S5-N8-C9-C10 -175°; hydrogen bond N1-H···O6 2.17 Å,0.00
2,H17-N1-C2-O3 161°; N1-C2-C4-S5 101°; C2-C4-S5-O6 -52°; C4-S5-N8-C9 64°; S5-N8-C9-C10 157°,2.55